# Conformers, computed (isolated molecules, atoms numbered as in the SMILES, hydrogens last, machine-learned potential, ±0.4 kJ/mol)

## CC(=O)Nc1cc(C(F)(F)F)[nH]n1

conformer: shape, ΔE (kJ/mol)
1: C1-C2-N4-C5 -179°; C2-N4-C5-C6 -1°; C6-C7-C8-F9 -180°, 0.00
2: C1-C2-N4-C5 1°; C2-N4-C5-C6 0°; C6-C7-C8-F9 60°, 15.96
3: C1-C2-N4-C5 0°; C2-N4-C5-C6 179°; C6-C7-C8-F9 -179°, 16.18
4: C1-C2-N4-C5 177°; C2-N4-C5-C6 -178°; C6-C7-C8-F9 179°, 30.40

## CC(=O)Nc1cc(CC(=O)O)[nH]n1

1: C1-C2-N4-C5 -179°; C2-N4-C5-C6 0°; C6-C7-C8-C9 179°; C7-C8-C9-O10 1°; C8-C9-O11-H21 -180°; hydrogen bond N12-H···O10 2.08 Å, 0.00
2: C1-C2-N4-C5 178°; C2-N4-C5-C6 1°; C6-C7-C8-C9 130°; C7-C8-C9-O10 -119°; C8-C9-O11-H21 -180°, 6.83
3: C1-C2-N4-C5 -1°; C2-N4-C5-C6 -176°; C6-C7-C8-C9 164°; C7-C8-C9-O10 18°; C8-C9-O11-H21 -177°; hydrogen bond N12-H···O10 2.11 Å, 14.62
4: C1-C2-N4-C5 0°; C2-N4-C5-C6 1°; C6-C7-C8-C9 162°; C7-C8-C9-O10 19°; C8-C9-O11-H21 -177°; hydrogen bond N12-H···O10 2.12 Å, 14.74
5: C1-C2-N4-C5 179°; C2-N4-C5-C6 1°; C6-C7-C8-C9 -180°; C7-C8-C9-O10 0°; C8-C9-O11-H21 0°; hydrogen bond N12-H···O10 2.07 Å, 20.74

## CC(=O)Nc1cc(CCO)n[nH]1

1: C1-C2-N4-C5 -180°; C2-N4-C5-C6 180°; C6-C7-C8-C9 -128°; C7-C8-C9-O10 -68°; C8-C9-O10-H22 50°; hydrogen bond O10-H···N11 2.05 Å; hydrogen bond N12-H···O3 2.07 Å, 0.00
2: C1-C2-N4-C5 -178°; C2-N4-C5-C6 180°; C6-C7-C8-C9 66°; C7-C8-C9-O10 -68°; C8-C9-O10-H22 174°; hydrogen bond N12-H···O3 2.08 Å, 10.23
3: C1-C2-N4-C5 180°; C2-N4-C5-C6 -180°; C6-C7-C8-C9 79°; C7-C8-C9-O10 -177°; C8-C9-O10-H22 -66°; hydrogen bond N12-H···O3 2.07 Å, 11.02
4: C1-C2-N4-C5 179°; C2-N4-C5-C6 180°; C6-C7-C8-C9 82°; C7-C8-C9-O10 180°; C8-C9-O10-H22 63°; hydrogen bond N12-H···O3 2.08 Å, 13.36
5: C1-C2-N4-C5 -178°; C2-N4-C5-C6 -1°; C6-C7-C8-C9 -126°; C7-C8-C9-O10 -67°; C8-C9-O10-H22 49°; hydrogen bond O10-H···N11 2.05 Å, 22.06

## CC(=O)Nc1cc(O)n[nH]1

1: C1-C2-N4-C5 180°; C2-N4-C5-C6 -179°; C6-C7-O8-H16 -179°; hydrogen bond N10-H···O3 2.07 Å, 0.00
2: C1-C2-N4-C5 180°; C2-N4-C5-C6 179°; C6-C7-O8-H16 2°; hydrogen bond N10-H···O3 2.07 Å, 15.79
3: C1-C2-N4-C5 -178°; C2-N4-C5-C6 -1°; C6-C7-O8-H16 -180°, 22.40
4: C1-C2-N4-C5 1°; C2-N4-C5-C6 -1°; C6-C7-O8-H16 180°, 27.16
5: C1-C2-N4-C5 1°; C2-N4-C5-C6 179°; C6-C7-O8-H16 180°, 30.26

## CC(=O)Nc1cc(OC(F)(F)F)[nH]n1

1: C1-C2-N4-C5 -179°; C2-N4-C5-C6 0°; C6-C7-O8-C9 0°; C7-O8-C9-F10 -180°, 0.00
2: C1-C2-N4-C5 179°; C2-N4-C5-C6 0°; C6-C7-O8-C9 -180°; C7-O8-C9-F10 180°, 7.56
3: C1-C2-N4-C5 1°; C2-N4-C5-C6 180°; C6-C7-O8-C9 1°; C7-O8-C9-F10 -180°, 15.05
4: C1-C2-N4-C5 0°; C2-N4-C5-C6 0°; C6-C7-O8-C9 0°; C7-O8-C9-F10 -180°, 15.30
5: C1-C2-N4-C5 0°; C2-N4-C5-C6 -180°; C6-C7-O8-C9 180°; C7-O8-C9-F10 -60°, 22.69

## CC(=O)Nc1cc[nH]n1

1: C1-C2-N4-C5 -179°; C2-N4-C5-C6 -1°, 0.00
2: C1-C2-N4-C5 0°; C2-N4-C5-C6 -180°, 13.69
3: C1-C2-N4-C5 1°; C2-N4-C5-C6 -1°, 13.82
4: C1-C2-N4-C5 -177°; C2-N4-C5-C6 177°, 30.19